## Isomers (computed, isolated molecules, 298.15 K, from a machine-learned potential, ±0.2 kcal/mol)

### C12H23N3

| isomer | enthalpy above the lowest of these (kcal/mol) |
| --- | --- |
| C=C[C@@H]1CNC[C@@H]1CCCN1CCCN1 | 1.4 |
| C=C[C@@H]1CNC[C@H]1CCCN1CCCN1 | 0.0 |

### C10H16OS

| isomer | enthalpy above the lowest of these (kcal/mol) |
| --- | --- |
| C=C[C@@H](S/C=C/CCO)C1CC1 | 0.5 |
| C=C[C@@H](S/C=C\CCO)C1CC1 | 0.0 |

### C12H20F3N

| isomer | enthalpy above the lowest of these (kcal/mol) |
| --- | --- |
| CC(C)(C)[C@@]12CC[C@H]1CC[C@@H](C(F)(F)F)N2 | 21.1 |
| CC(C)(C)[C@@]12CC[C@H]1CC[C@H](C(F)(F)F)N2 | 20.6 |
| CC(C)(C)[C@@]12CC[C@@H]1CC[C@@H](C(F)(F)F)N2 | 0.8 |
| CC(C)(C)[C@@]12CC[C@@H]1CC[C@H](C(F)(F)F)N2 | 0.0 |